Calculated geometry (isolated molecules, Å, at the energy minimum):

39
C10H18FNO7S2
F -1.71 -2.17 0.60
C -2.19 1.28 -0.58
C -0.91 1.81 0.04
C 1.10 -1.62 -0.29
H -0.54 2.24 -2.73
S 1.09 1.04 -1.79
H 2.36 1.23 0.85
H 2.93 -1.96 0.69
H -2.61 0.10 1.15
H 1.00 1.82 1.80
H -0.77 -2.00 -1.70
H 1.05 2.83 -3.05
C 0.36 0.95 -0.08
S 0.23 -0.76 2.13
H 1.52 2.69 0.35
O 0.68 -0.14 -2.50
H -1.89 0.29 -2.23
H -1.15 -2.61 2.71
H -3.41 -0.49 -0.32
O 2.49 1.33 -1.71
O -0.77 0.09 2.71
C 0.07 -0.59 0.27
H 0.36 -3.12 1.89
H 2.89 -0.38 -0.07
O -2.12 1.20 -2.00
C 2.59 -1.41 -0.18
H -0.67 2.80 -0.35
O 1.61 -0.54 2.43
H 3.04 -1.83 -1.07
H 0.44 -2.50 3.56
O 0.69 -2.67 -0.74
O -1.50 -1.40 -1.49
H -1.09 1.92 1.11
C -1.40 -1.05 -0.17
C -0.08 -2.43 2.61
C 1.39 1.70 0.79
C -2.50 -0.04 0.08
N 0.41 2.39 -2.40
H -2.99 1.99 -0.35

Structure: CC(=O)[C@]1(S(C)(=O)=O)[C@@](O)(F)C[C@H](O)C[C@]1(C)S(N)(=O)=O

39
C10H18FNO7S2
H 0.76 -2.32 1.20
C -0.56 -2.67 -2.07
H -1.55 -2.26 -2.29
F -1.58 -2.17 0.32
C 1.05 -0.51 2.30
H 2.37 -0.23 0.67
O -1.80 -0.30 1.54
O 2.10 -1.05 3.07
H -0.37 -2.11 2.55
H -1.63 0.31 -3.36
H -1.40 1.57 2.45
H 2.63 -1.62 2.50
C 0.16 -1.59 1.74
H -2.27 1.76 -2.57
O 0.79 -0.63 -2.80
H -2.51 -0.11 0.91
H -0.62 -3.42 -1.30
H -0.51 1.49 -2.70
C 1.58 1.47 -1.00
O 1.65 -1.94 -0.89
O -1.44 2.47 -0.07
C -0.90 -1.06 0.81
S -0.24 2.37 0.71
O -2.72 -0.03 -0.87
S 0.54 -1.37 -1.60
C -1.47 1.02 -2.55
H -0.10 -3.05 -2.98
H -0.45 2.96 2.81
N -0.56 2.10 2.28
O 0.69 3.45 0.72
H 2.18 0.69 -1.44
H 1.04 1.99 -1.78
C 1.61 0.36 1.18
C -1.61 0.28 -1.25
H 2.23 2.18 -0.51
H 2.11 1.22 1.61
C 0.66 0.87 0.09
C -0.37 -0.24 -0.42
H 0.49 0.11 3.00

Structure: CC(=O)[C@]1(S(C)(=O)=O)[C@@](O)(F)C[C@@H](O)C[C@]1(C)S(N)(=O)=O

41
C13H18BrN3O4S2
H -0.74 1.82 1.85
C 0.43 -0.00 1.58
H 0.86 1.09 -2.52
C -0.05 1.17 2.39
O 0.34 -2.32 -0.60
C -2.14 -1.02 -0.25
H -3.83 -3.86 0.33
O 2.79 1.05 1.14
O 1.95 -0.99 -1.92
C 2.75 -1.94 0.34
C 1.97 1.25 0.01
C -3.32 -2.92 0.50
C -2.63 -1.34 1.94
N 1.55 2.63 -0.05
H 1.62 3.28 -2.04
C -2.77 -2.22 -0.56
S -1.35 -0.82 -2.95
H 3.46 -1.14 0.49
H 2.51 1.05 -0.91
H 3.17 -2.73 -0.28
H 0.93 2.83 0.72
H 3.39 1.80 1.16
H -0.41 -1.71 -2.60
C 0.18 1.68 -1.91
C 0.79 0.21 0.09
S 1.41 -1.35 -0.64
H 0.17 3.71 -1.15
H -2.55 -0.98 2.96
H -0.89 1.48 -0.07
H -0.55 0.78 3.27
N -2.08 -0.58 1.00
H -0.63 2.01 -2.56
O 0.66 -1.06 2.11
H 0.82 1.74 2.71
C 0.88 2.91 -1.33
C -0.39 0.82 -0.78
C -1.55 -0.09 -1.29
H 2.37 -2.33 1.28
H -2.82 -2.59 -1.57
N -3.26 -2.49 1.76
Br -3.05 1.19 -1.63

Structure: CC(=O)[C@]1(S(C)(=O)=O)[C@H](O)NCC[C@H]1[C@](S)(Br)c1ccncn1

41
C13H18BrN3O4S2
H 2.07 -1.92 -0.26
C -2.26 0.32 -1.97
Br -0.26 -1.76 -3.22
H -2.21 1.06 1.28
H 0.67 0.35 -1.73
C 3.21 -0.20 -0.82
N -4.42 0.29 -0.95
H -1.58 0.77 -2.67
C 0.68 -0.40 -0.93
H -4.67 -1.21 0.44
O -0.41 2.26 -0.92
C -0.51 1.63 0.11
N 3.06 0.53 0.44
S -0.39 -2.99 -0.45
H 2.51 -1.16 2.03
H 1.27 -2.41 1.59
N -2.77 -1.31 -0.34
H 3.28 0.48 -1.67
H 2.10 -1.61 -1.98
H 1.37 -1.80 3.27
C -1.90 -0.77 -1.18
H 4.13 -0.79 -0.78
C -0.50 -1.38 -1.27
C -3.54 0.82 -1.81
S 0.33 -0.28 1.96
H 1.68 1.98 2.16
C 2.03 -1.13 -1.00
H -2.18 2.76 0.72
C 1.90 1.38 0.34
C -1.59 1.94 1.11
C -3.98 -0.76 -0.26
C 0.58 0.52 0.34
H -1.14 2.20 2.07
H 1.87 1.91 -0.62
H -3.88 1.67 -2.38
C 1.52 -1.56 2.22
O -0.97 -0.88 1.98
H -1.51 -2.78 0.27
O 0.63 0.73 2.95
H 3.86 1.13 0.60
O 1.92 2.38 1.31

Structure: CC(=O)[C@]1(S(C)(=O)=O)[C@@H](O)NCC[C@H]1[C@](S)(Br)c1ccncn1

41
C13H18BrN3O4S2
C -0.59 -0.04 -0.88
N -0.41 -3.45 2.83
C -0.18 2.23 0.07
N 0.04 2.76 -1.26
H -2.76 -2.08 -0.79
H -2.20 0.52 1.51
S 2.12 0.61 0.02
C 2.63 1.08 -1.61
Br 0.95 -2.16 -2.22
C -1.41 -2.73 2.31
H 2.19 2.04 -1.87
C 0.28 0.74 0.17
H -1.31 0.13 -2.88
C -0.47 -1.60 -1.00
H -1.54 0.12 3.10
H -1.60 0.07 -0.48
C 0.75 -3.02 0.78
H -1.38 1.76 2.46
H 1.64 -3.11 0.19
O 0.37 3.06 1.04
C -0.57 0.63 -2.26
H -2.29 -2.61 2.92
C -0.35 -2.30 0.34
C -0.89 2.11 -2.19
O 2.52 -0.74 0.20
H -0.77 2.56 -3.17
S -1.96 -2.25 -1.85
C -1.39 0.71 2.20
H 1.49 -4.14 2.46
H -0.13 3.75 -1.22
H 1.32 2.85 1.11
H -1.26 2.21 0.28
H 2.38 0.29 -2.31
O 2.63 1.64 0.89
H 3.71 1.16 -1.49
N -1.44 -2.15 1.11
H 0.39 0.49 -2.73
O 0.80 -0.16 2.36
C -0.03 0.34 1.65
C 0.66 -3.57 2.05
H -1.93 2.25 -1.87

Structure: CC(=O)[C@]1(S(C)(=O)=O)[C@@H](O)NCC[C@H]1[C@@](S)(Br)c1ccncn1

41
C13H18BrN3O4S2
H -1.78 0.31 -5.72
N -1.67 -1.31 -2.30
C 0.38 -1.45 3.79
C 1.61 0.86 1.30
H -0.64 2.75 1.31
H -1.08 1.65 -3.75
C -0.10 -0.31 -0.24
C -0.77 2.22 2.25
C -2.02 -1.94 -3.42
S -2.62 0.93 -0.26
C -1.33 -0.03 -2.40
C -0.83 0.73 2.05
S 0.54 -1.65 2.04
H 2.26 1.12 -1.29
H 2.89 1.25 2.66
H 0.92 -0.80 -2.09
O -1.71 0.07 2.55
C 1.16 -0.74 -1.03
H -2.29 -2.98 -3.31
H -1.70 2.53 2.72
H -0.67 -1.34 4.05
Br -0.15 2.40 -1.41
C 2.40 0.14 -0.83
H 3.25 -0.33 -1.32
C 0.29 0.04 1.25
C -1.74 -0.14 -4.73
H 1.41 -1.75 -0.71
O 1.97 0.99 2.66
N -2.08 -1.42 -4.64
H -3.11 1.62 -1.29
N 2.73 0.33 0.57
C -1.00 0.64 -1.06
H 0.07 2.46 2.90
O 1.91 -2.04 1.81
H 0.79 -2.39 4.18
H 1.37 1.84 0.87
H 0.98 -0.61 4.10
O -0.49 -2.52 1.57
H 2.95 -0.57 0.98
C -1.35 0.62 -3.63
H -0.74 -1.19 -0.16

Structure: CC(=O)[C@]1(S(C)(=O)=O)[C@@H](O)NCC[C@@H]1[C@@](S)(Br)c1ccncn1